## Reaction enthalpies from bond strengths, computed (gas phase, 298.15 K, bond dissociation enthalpies in kcal/mol, ±0.5 kcal/mol)

CC(=O)c1ccc(C=O)cn1 + ammonia (N) -> methylamine (CN) + O=Cc1ccc(C=O)nc1: ΔH 18.5 kcal/mol
  broken: C-C in CC(=O)c1ccc(C=O)cn1 89.2, N-H in ammonia (N) 107.2
  formed: C-N in methylamine (CN) 84.2, C-H in O=Cc1ccc(C=O)nc1 93.7